# Computed isomers (gas phase, 298.15 K)

## C13H19BN4O5 (±0.3 kcal/mol)

isomer: relative enthalpy (kcal/mol)
- O=C(OB(O)c1ncccn1)O[C@H]1OCCN[C@@H]2NCCC[C@H]21: 0.0
- O=C(OB(O)c1ncccn1)O[C@H]1OCCN[C@H]2NCCC[C@@H]21: 0.4
- O=C(OB(O)c1ncccn1)O[C@H]1OCCN[C@@H]2NCCC[C@@H]21: 4.3
- O=C(OB(O)c1ncccn1)O[C@H]1OCCN[C@H]2NCCC[C@H]21: 6.3

## C14H16N4O2 (±0.9 kcal/mol)

- O=C(Oc1ncc2cnccc2n1)[C@H]1CCCNCC1: 0.0
- CC(C)(c1c[nH]cn1)c1cnc(CCc2cocn2)o1: 7.8
- O[C@H]1CCc2ncncc2C[C@@H]1OCc1cncnc1: 12.5
- NCOC1(C(=O)c2cnc3cnccc3n2)CCCC1: 14.7
- C#Cc1ccnc(NC(=O)[C@H]2CCCN2)c1NC(C)=O: 15.1
- CN(COC(=O)c1ccccn1)c1ccccc1NN: 26.0
- O=C(O)[C@H]1CC[C@@H](NCc2ccc3nnncc3c2)C1: 26.0
- O=C(Nc1nnon1)c1ccc2c(c1)CCCCCC2: 45.0
- CO/C(=N/c1ccc([C@H](C)OC)cc1)c1cncnn1: 51.8
- N#C[C@H]1[C@H](CO)CC[C@@H]2OCC[C@]12C#Cc1nnc[nH]1: 54.2
- C#Cn1nc2c(/C(=N\O)OC)ccc(C(C)(C)C)c2n1: 110.6
- CN[C@H](NO)c1c(C)ccc2nc(C#CNO)ccc12: 117.4

## C10H9FO3 (±0.6 kcal/mol)

- COC(=O)CC(=O)c1cccc(F)c1: 0.0
- O=C(O)/C=C/[C@H](O)c1ccc(F)cc1: 3.9
- O=CCOC(=O)Cc1ccc(F)cc1: 6.9
- COC(=O)C(=O)Cc1ccc(F)cc1: 6.9
- O=C1OC[C@H](F)[C@H]1Oc1ccccc1: 11.7

## C11H22N4 (±0.2 kcal/mol)

- C1CN[C@H]2N[C@@H]3CNCC[C@H]3C[C@H]2NC1: 0.0
- C1CN[C@H]2N[C@H]3CNCC[C@H]3C[C@@H]2NC1: 0.9
- C1CN[C@H]2N[C@H]3CNCC[C@H]3C[C@H]2NC1: 5.4
- C1CN[C@H]2N[C@H]3CNCC[C@@H]3C[C@H]2NC1: 5.6